# Acidities (computed, isolated molecules, 298.15 K, machine-learned potential, ±0.5 kcal/mol)

## CC(C)(O)CC(F)(F)F

ion formed: atom, deprotonation enthalpy (kcal/mol)
- CC(C)([O-])CC(F)(F)F: O, 365.8

## CN(C)CS(=O)(=O)NCCN

- CN(C)CS(=O)(=O)[N-]CCN: N, 343.5
- CN(C)[CH-]S(=O)(=O)NCCN: C, 367.6

## C=CCC(=O)C=CCCO

- C=C[CH-]C(=O)C=CCCO: C, 338.8
- C=CCC(=O)C=CCC[O-]: O, 363.4